# Calculated conformers of CC(C)(C)[C@H]1CS[C@H]2N[C@H]3[C@H](CCCC[C@@H]3F)[C@H](S(N)(=O)=O)[C@H]12 (gas phase, atoms numbered as in the SMILES, hydrogens last, from a machine-learned potential, ±0.004 eV)

{"conformer": "1", "shape": "C1-C2-C5-C6 163°; C11-C18-S19-N20 88°; C18-S19-N20-H50 115°; S7 on C8 equatorial; C16 on C10 axial; C12 on C11 equatorial; S19 on C18 axial; C5 on C23 equatorial", "energy_above_the_lowest_ev": 0.000}
{"conformer": "2", "shape": "C1-C2-C5-C6 -75°; C11-C18-S19-N20 -36°; C18-S19-N20-H50 90°; hydrogen bond N20-H···N9 2.03 Å", "energy_above_the_lowest_ev": 0.044}
{"conformer": "3", "shape": "C1-C2-C5-C6 67°; C11-C18-S19-N20 -158°; C18-S19-N20-H50 -114°; S7 on C8 equatorial; C16 on C10 axial; C12 on C11 equatorial; S19 on C18 axial; C5 on C23 equatorial", "energy_above_the_lowest_ev": 0.092}
{"conformer": "4", "shape": "C1-C2-C5-C6 67°; C11-C18-S19-N20 86°; C18-S19-N20-H50 -119°; S7 on C8 equatorial; C16 on C10 axial; C12 on C11 equatorial; S19 on C18 axial; C5 on C23 equatorial", "energy_above_the_lowest_ev": 0.131}